Enthalpies of homolysis (calculated, isolated molecules, 298.15 K, ±2 kJ/mol)

CN(C)C=CO

{"bond": "C-N", "radicals_formed": "methyl radical ([CH3]) + C[N]C=CO", "enthalpy_of_homolysis_kj_per_mol": 247.5}
{"bond": "C-N", "radicals_formed": "C[N]C + [CH]=CO", "enthalpy_of_homolysis_kj_per_mol": 398.1}
{"bond": "C-O", "radicals_formed": "[CH]=CN(C)C + hydroxyl radical ([OH])", "enthalpy_of_homolysis_kj_per_mol": 454.3}
{"bond": "C-H", "radicals_formed": "[CH2]N(C)C=CO + hydrogen atom ([H])", "enthalpy_of_homolysis_kj_per_mol": 397.9}
{"bond": "C-H", "radicals_formed": "CN(C)[C]=CO + hydrogen atom ([H])", "enthalpy_of_homolysis_kj_per_mol": 443.6}
{"bond": "C-H", "radicals_formed": "CN(C)C=[C]O + hydrogen atom ([H])", "enthalpy_of_homolysis_kj_per_mol": 472.0}
{"bond": "O-H", "radicals_formed": "CN(C)C=C[O] + hydrogen atom ([H])", "enthalpy_of_homolysis_kj_per_mol": 299.5}

O=C(Cc1cc(O)ccc1CCS)c1ccn[nH]1

{"bond": "C-C", "radicals_formed": "O=[C]c1ccn[nH]1 + [CH2]c1cc(O)ccc1CCS", "enthalpy_of_homolysis_kj_per_mol": 314.9}
{"bond": "C-C", "radicals_formed": "[CH2]C(=O)c1ccn[nH]1 + Oc1c[c]c(CCS)cc1", "enthalpy_of_homolysis_kj_per_mol": 406.7}
{"bond": "C-O", "radicals_formed": "O=C(Cc1c[c]ccc1CCS)c1ccn[nH]1 + hydroxyl radical ([OH])", "enthalpy_of_homolysis_kj_per_mol": 465.5}
{"bond": "C-C", "radicals_formed": "O=C(Cc1[c]ccc(O)c1)c1ccn[nH]1 + [CH2]CS", "enthalpy_of_homolysis_kj_per_mol": 432.1}
{"bond": "C-C", "radicals_formed": "[CH2]c1ccc(O)cc1CC(=O)c1ccn[nH]1 + [CH2]S", "enthalpy_of_homolysis_kj_per_mol": 300.3}
{"bond": "C-S", "radicals_formed": "[CH2]Cc1ccc(O)cc1CC(=O)c1ccn[nH]1 + sulfanyl radical ([SH])", "enthalpy_of_homolysis_kj_per_mol": 318.7}
{"bond": "C-C", "radicals_formed": "O=[C]Cc1cc(O)ccc1CCS + [c]1ccn[nH]1", "enthalpy_of_homolysis_kj_per_mol": 454.2}
{"bond": "C-H", "radicals_formed": "O=C([CH]c1cc(O)ccc1CCS)c1ccn[nH]1 + hydrogen atom ([H])", "enthalpy_of_homolysis_kj_per_mol": 356.2}
{"bond": "C-H", "radicals_formed": "O=C(Cc1[c]c(O)ccc1CCS)c1ccn[nH]1 + hydrogen atom ([H])", "enthalpy_of_homolysis_kj_per_mol": 472.2}
{"bond": "O-H", "radicals_formed": "[O]c1ccc(CCS)c(CC(=O)c2ccn[nH]2)c1 + hydrogen atom ([H])", "enthalpy_of_homolysis_kj_per_mol": 362.2}
{"bond": "C-H", "radicals_formed": "O=C(Cc1cc(O)[c]cc1CCS)c1ccn[nH]1 + hydrogen atom ([H])", "enthalpy_of_homolysis_kj_per_mol": 476.3}
{"bond": "C-H", "radicals_formed": "O=C(Cc1cc(O)c[c]c1CCS)c1ccn[nH]1 + hydrogen atom ([H])", "enthalpy_of_homolysis_kj_per_mol": 471.3}
{"bond": "C-H", "radicals_formed": "O=C(Cc1cc(O)ccc1[CH]CS)c1ccn[nH]1 + hydrogen atom ([H])", "enthalpy_of_homolysis_kj_per_mol": 374.7}
{"bond": "C-H", "radicals_formed": "O=C(Cc1cc(O)ccc1C[CH]S)c1ccn[nH]1 + hydrogen atom ([H])", "enthalpy_of_homolysis_kj_per_mol": 388.2}
{"bond": "S-H", "radicals_formed": "O=C(Cc1cc(O)ccc1CC[S])c1ccn[nH]1 + hydrogen atom ([H])", "enthalpy_of_homolysis_kj_per_mol": 368.9}
{"bond": "C-H", "radicals_formed": "O=C(Cc1cc(O)ccc1CCS)c1[c]cn[nH]1 + hydrogen atom ([H])", "enthalpy_of_homolysis_kj_per_mol": 501.9}
{"bond": "C-H", "radicals_formed": "O=C(Cc1cc(O)ccc1CCS)c1c[c]n[nH]1 + hydrogen atom ([H])", "enthalpy_of_homolysis_kj_per_mol": 493.9}
{"bond": "N-H", "radicals_formed": "O=C(Cc1cc(O)ccc1CCS)C1=CC=N[N]1 + hydrogen atom ([H])", "enthalpy_of_homolysis_kj_per_mol": 478.4}

CC(=O)Nc1cc2ccc(O)cc2o1

{"bond": "C-C", "radicals_formed": "methyl radical ([CH3]) + O=[C]Nc1cc2ccc(O)cc2o1", "enthalpy_of_homolysis_kj_per_mol": 374.9}
{"bond": "C-N", "radicals_formed": "acetyl radical (C[C]=O) + [NH]c1cc2ccc(O)cc2o1", "enthalpy_of_homolysis_kj_per_mol": 295.0}
{"bond": "C-N", "radicals_formed": "CC([NH])=O + Oc1ccc2c[c]oc2c1", "enthalpy_of_homolysis_kj_per_mol": 495.9}
{"bond": "C-O", "radicals_formed": "CC(=O)Nc1cc2cc[c]cc2o1 + hydroxyl radical ([OH])", "enthalpy_of_homolysis_kj_per_mol": 463.7}
{"bond": "C-H", "radicals_formed": "[CH2]C(=O)Nc1cc2ccc(O)cc2o1 + hydrogen atom ([H])", "enthalpy_of_homolysis_kj_per_mol": 408.0}
{"bond": "N-H", "radicals_formed": "CC(=O)[N]c1cc2ccc(O)cc2o1 + hydrogen atom ([H])", "enthalpy_of_homolysis_kj_per_mol": 354.1}
{"bond": "C-H", "radicals_formed": "CC(=O)Nc1[c]c2ccc(O)cc2o1 + hydrogen atom ([H])", "enthalpy_of_homolysis_kj_per_mol": 509.1}
{"bond": "C-H", "radicals_formed": "CC(=O)Nc1cc2[c]cc(O)cc2o1 + hydrogen atom ([H])", "enthalpy_of_homolysis_kj_per_mol": 475.6}
{"bond": "C-H", "radicals_formed": "CC(=O)Nc1cc2c[c]c(O)cc2o1 + hydrogen atom ([H])", "enthalpy_of_homolysis_kj_per_mol": 475.5}
{"bond": "O-H", "radicals_formed": "CC(=O)Nc1cc2ccc([O])cc2o1 + hydrogen atom ([H])", "enthalpy_of_homolysis_kj_per_mol": 342.0}
{"bond": "C-H", "radicals_formed": "CC(=O)Nc1cc2ccc(O)[c]c2o1 + hydrogen atom ([H])", "enthalpy_of_homolysis_kj_per_mol": 485.2}

O=C(O)CC(=O)CC(F)(F)F

{"bond": "C-O", "radicals_formed": "O=[C]CC(=O)CC(F)(F)F + hydroxyl radical ([OH])", "enthalpy_of_homolysis_kj_per_mol": 458.9}
{"bond": "C-C", "radicals_formed": "O=[C]O + [CH2]C(=O)CC(F)(F)F", "enthalpy_of_homolysis_kj_per_mol": 356.7}
{"bond": "C-C", "radicals_formed": "[CH2]C(=O)O + O=[C]CC(F)(F)F", "enthalpy_of_homolysis_kj_per_mol": 332.6}
{"bond": "C-C", "radicals_formed": "O=[C]CC(=O)O + [CH2]C(F)(F)F", "enthalpy_of_homolysis_kj_per_mol": 356.8}
{"bond": "C-C", "radicals_formed": "[CH2]C(=O)CC(=O)O + F[C](F)F", "enthalpy_of_homolysis_kj_per_mol": 387.4}
{"bond": "C-F", "radicals_formed": "O=C(O)CC(=O)C[C](F)F + fluorine atom ([F])", "enthalpy_of_homolysis_kj_per_mol": 529.0}
{"bond": "O-H", "radicals_formed": "[O]C(=O)CC(=O)CC(F)(F)F + hydrogen atom ([H])", "enthalpy_of_homolysis_kj_per_mol": 467.3}
{"bond": "C-H", "radicals_formed": "O=C(O)[CH]C(=O)CC(F)(F)F + hydrogen atom ([H])", "enthalpy_of_homolysis_kj_per_mol": 390.6}
{"bond": "C-H", "radicals_formed": "O=C(O)CC(=O)[CH]C(F)(F)F + hydrogen atom ([H])", "enthalpy_of_homolysis_kj_per_mol": 415.1}

CCn1ccc(C(C)(c2ccccc2)S(C)(=O)=O)c1

{"bond": "C-C", "radicals_formed": "methyl radical ([CH3]) + [CH2]n1ccc(C(C)(c2ccccc2)S(C)(=O)=O)c1", "enthalpy_of_homolysis_kj_per_mol": 351.9}
{"bond": "C-N", "radicals_formed": "ethyl radical ([CH2]C) + CC(C1=C[N]C=C1)(c1ccccc1)S(C)(=O)=O", "enthalpy_of_homolysis_kj_per_mol": 337.4}
{"bond": "C-C", "radicals_formed": "CCn1c[c]cc1 + C[C](c1ccccc1)S(C)(=O)=O", "enthalpy_of_homolysis_kj_per_mol": 413.5}
{"bond": "C-C", "radicals_formed": "CCn1ccc([C](c2ccccc2)S(C)(=O)=O)c1 + methyl radical ([CH3])", "enthalpy_of_homolysis_kj_per_mol": 300.5}
{"bond": "C-C", "radicals_formed": "CCn1ccc([C](C)S(C)(=O)=O)c1 + phenyl radical ([c]1ccccc1)", "enthalpy_of_homolysis_kj_per_mol": 363.9}
{"bond": "C-S", "radicals_formed": "CCn1ccc([C](C)c2ccccc2)c1 + C[S](=O)=O", "enthalpy_of_homolysis_kj_per_mol": 226.5}
{"bond": "C-S", "radicals_formed": "CCn1ccc(C(C)(c2ccccc2)[S](=O)=O)c1 + methyl radical ([CH3])", "enthalpy_of_homolysis_kj_per_mol": 289.3}
{"bond": "C-H", "radicals_formed": "[CH2]Cn1ccc(C(C)(c2ccccc2)S(C)(=O)=O)c1 + hydrogen atom ([H])", "enthalpy_of_homolysis_kj_per_mol": 429.4}
{"bond": "C-H", "radicals_formed": "C[CH]n1ccc(C(C)(c2ccccc2)S(C)(=O)=O)c1 + hydrogen atom ([H])", "enthalpy_of_homolysis_kj_per_mol": 387.3}
{"bond": "C-H", "radicals_formed": "CCn1[c]cc(C(C)(c2ccccc2)S(C)(=O)=O)c1 + hydrogen atom ([H])", "enthalpy_of_homolysis_kj_per_mol": 501.7}
{"bond": "C-H", "radicals_formed": "CCn1c[c]c(C(C)(c2ccccc2)S(C)(=O)=O)c1 + hydrogen atom ([H])", "enthalpy_of_homolysis_kj_per_mol": 498.2}
{"bond": "C-H", "radicals_formed": "[CH2]C(c1ccccc1)(c1ccn(CC)c1)S(C)(=O)=O + hydrogen atom ([H])", "enthalpy_of_homolysis_kj_per_mol": 424.5}
{"bond": "C-H", "radicals_formed": "CCn1ccc(C(C)(c2[c]cccc2)S(C)(=O)=O)c1 + hydrogen atom ([H])", "enthalpy_of_homolysis_kj_per_mol": 466.1}
{"bond": "C-H", "radicals_formed": "CCn1ccc(C(C)(c2c[c]ccc2)S(C)(=O)=O)c1 + hydrogen atom ([H])", "enthalpy_of_homolysis_kj_per_mol": 469.6}
{"bond": "C-H", "radicals_formed": "CCn1ccc(C(C)(c2cc[c]cc2)S(C)(=O)=O)c1 + hydrogen atom ([H])", "enthalpy_of_homolysis_kj_per_mol": 471.8}
{"bond": "C-H", "radicals_formed": "[CH2]S(=O)(=O)C(C)(c1ccccc1)c1ccn(CC)c1 + hydrogen atom ([H])", "enthalpy_of_homolysis_kj_per_mol": 434.6}
{"bond": "C-H", "radicals_formed": "CCn1[c]c(C(C)(c2ccccc2)S(C)(=O)=O)cc1 + hydrogen atom ([H])", "enthalpy_of_homolysis_kj_per_mol": 501.7}

NCC(CF)c1ccc(C(F)(F)F)cc1

{"bond": "C-N", "radicals_formed": "amino radical ([NH2]) + [CH2]C(CF)c1ccc(C(F)(F)F)cc1", "enthalpy_of_homolysis_kj_per_mol": 360.8}
{"bond": "C-C", "radicals_formed": "[CH2]N + FC[CH]c1ccc(C(F)(F)F)cc1", "enthalpy_of_homolysis_kj_per_mol": 301.1}
{"bond": "C-C", "radicals_formed": "NC[CH]c1ccc(C(F)(F)F)cc1 + [CH2]F", "enthalpy_of_homolysis_kj_per_mol": 334.5}
{"bond": "C-F", "radicals_formed": "[CH2]C(CN)c1ccc(C(F)(F)F)cc1 + fluorine atom ([F])", "enthalpy_of_homolysis_kj_per_mol": 469.6}
{"bond": "C-C", "radicals_formed": "NC[CH]CF + FC(F)(F)c1cc[c]cc1", "enthalpy_of_homolysis_kj_per_mol": 430.7}
{"bond": "C-C", "radicals_formed": "NCC(CF)c1cc[c]cc1 + F[C](F)F", "enthalpy_of_homolysis_kj_per_mol": 463.0}
{"bond": "C-F", "radicals_formed": "NCC(CF)c1ccc([C](F)F)cc1 + fluorine atom ([F])", "enthalpy_of_homolysis_kj_per_mol": 499.1}
{"bond": "N-H", "radicals_formed": "[NH]CC(CF)c1ccc(C(F)(F)F)cc1 + hydrogen atom ([H])", "enthalpy_of_homolysis_kj_per_mol": 417.2}
{"bond": "C-H", "radicals_formed": "N[CH]C(CF)c1ccc(C(F)(F)F)cc1 + hydrogen atom ([H])", "enthalpy_of_homolysis_kj_per_mol": 382.5}
{"bond": "C-H", "radicals_formed": "NC[C](CF)c1ccc(C(F)(F)F)cc1 + hydrogen atom ([H])", "enthalpy_of_homolysis_kj_per_mol": 375.7}
{"bond": "C-H", "radicals_formed": "NCC([CH]F)c1ccc(C(F)(F)F)cc1 + hydrogen atom ([H])", "enthalpy_of_homolysis_kj_per_mol": 415.5}
{"bond": "C-H", "radicals_formed": "NCC(CF)c1[c]cc(C(F)(F)F)cc1 + hydrogen atom ([H])", "enthalpy_of_homolysis_kj_per_mol": 474.6}
{"bond": "C-H", "radicals_formed": "NCC(CF)c1c[c]c(C(F)(F)F)cc1 + hydrogen atom ([H])", "enthalpy_of_homolysis_kj_per_mol": 477.6}

CCCC(=O)OCCN

{"bond": "C-C", "radicals_formed": "methyl radical ([CH3]) + [CH2]CC(=O)OCCN", "enthalpy_of_homolysis_kj_per_mol": 375.1}
{"bond": "C-C", "radicals_formed": "ethyl radical ([CH2]C) + [CH2]C(=O)OCCN", "enthalpy_of_homolysis_kj_per_mol": 358.0}
{"bond": "C-C", "radicals_formed": "[CH2]CC + NCCO[C]=O", "enthalpy_of_homolysis_kj_per_mol": 390.7}
{"bond": "C-O", "radicals_formed": "CCC[C]=O + NCC[O]", "enthalpy_of_homolysis_kj_per_mol": 417.7}
{"bond": "C-O", "radicals_formed": "CCCC([O])=O + [CH2]CN", "enthalpy_of_homolysis_kj_per_mol": 377.0}
{"bond": "C-C", "radicals_formed": "[CH2]OC(=O)CCC + [CH2]N", "enthalpy_of_homolysis_kj_per_mol": 346.0}
{"bond": "C-N", "radicals_formed": "[CH2]COC(=O)CCC + amino radical ([NH2])", "enthalpy_of_homolysis_kj_per_mol": 364.0}
{"bond": "C-H", "radicals_formed": "[CH2]CCC(=O)OCCN + hydrogen atom ([H])", "enthalpy_of_homolysis_kj_per_mol": 424.6}
{"bond": "C-H", "radicals_formed": "C[CH]CC(=O)OCCN + hydrogen atom ([H])", "enthalpy_of_homolysis_kj_per_mol": 415.5}
{"bond": "C-H", "radicals_formed": "CC[CH]C(=O)OCCN + hydrogen atom ([H])", "enthalpy_of_homolysis_kj_per_mol": 393.8}
{"bond": "C-H", "radicals_formed": "CCCC(=O)O[CH]CN + hydrogen atom ([H])", "enthalpy_of_homolysis_kj_per_mol": 411.0}
{"bond": "C-H", "radicals_formed": "CCCC(=O)OC[CH]N + hydrogen atom ([H])", "enthalpy_of_homolysis_kj_per_mol": 375.3}
{"bond": "N-H", "radicals_formed": "CCCC(=O)OCC[NH] + hydrogen atom ([H])", "enthalpy_of_homolysis_kj_per_mol": 420.9}

C=COC(C=CCC(C)=O)c1ccc(F)cc1

{"bond": "C-O", "radicals_formed": "vinyl radical ([CH]=C) + CC(=O)CC=CC([O])c1ccc(F)cc1", "enthalpy_of_homolysis_kj_per_mol": 421.3}
{"bond": "C-O", "radicals_formed": "C=C[O] + CC(=O)CC=C[CH]c1ccc(F)cc1", "enthalpy_of_homolysis_kj_per_mol": 194.4}
{"bond": "C-C", "radicals_formed": "C=CO[CH]c1ccc(F)cc1 + [CH]=CCC(C)=O", "enthalpy_of_homolysis_kj_per_mol": 365.4}
{"bond": "C-C", "radicals_formed": "[CH]=CC(OC=C)c1ccc(F)cc1 + [CH2]C(C)=O", "enthalpy_of_homolysis_kj_per_mol": 399.0}
{"bond": "C-C", "radicals_formed": "[CH2]C=CC(OC=C)c1ccc(F)cc1 + acetyl radical (C[C]=O)", "enthalpy_of_homolysis_kj_per_mol": 287.0}
{"bond": "C-C", "radicals_formed": "C=COC(C=CC[C]=O)c1ccc(F)cc1 + methyl radical ([CH3])", "enthalpy_of_homolysis_kj_per_mol": 351.6}
{"bond": "C-C", "radicals_formed": "C=CO[CH]C=CCC(C)=O + Fc1cc[c]cc1", "enthalpy_of_homolysis_kj_per_mol": 364.8}
{"bond": "C-F", "radicals_formed": "C=COC(C=CCC(C)=O)c1cc[c]cc1 + fluorine atom ([F])", "enthalpy_of_homolysis_kj_per_mol": 527.9}
{"bond": "C-H", "radicals_formed": "[CH]=COC(C=CCC(C)=O)c1ccc(F)cc1 + hydrogen atom ([H])", "enthalpy_of_homolysis_kj_per_mol": 472.0}
{"bond": "C-H", "radicals_formed": "C=[C]OC(C=CCC(C)=O)c1ccc(F)cc1 + hydrogen atom ([H])", "enthalpy_of_homolysis_kj_per_mol": 454.8}
{"bond": "C-H", "radicals_formed": "C=CO[C](C=CCC(C)=O)c1ccc(F)cc1 + hydrogen atom ([H])", "enthalpy_of_homolysis_kj_per_mol": 334.7}
{"bond": "C-H", "radicals_formed": "C=COC([C]=CCC(C)=O)c1ccc(F)cc1 + hydrogen atom ([H])", "enthalpy_of_homolysis_kj_per_mol": 458.2}
{"bond": "C-H", "radicals_formed": "C=COC(C=[C]CC(C)=O)c1ccc(F)cc1 + hydrogen atom ([H])", "enthalpy_of_homolysis_kj_per_mol": 454.8}
{"bond": "C-H", "radicals_formed": "C=COC(C=C[CH]C(C)=O)c1ccc(F)cc1 + hydrogen atom ([H])", "enthalpy_of_homolysis_kj_per_mol": 336.9}
{"bond": "C-H", "radicals_formed": "[CH2]C(=O)CC=CC(OC=C)c1ccc(F)cc1 + hydrogen atom ([H])", "enthalpy_of_homolysis_kj_per_mol": 403.5}
{"bond": "C-H", "radicals_formed": "C=COC(C=CCC(C)=O)c1[c]cc(F)cc1 + hydrogen atom ([H])", "enthalpy_of_homolysis_kj_per_mol": 474.2}
{"bond": "C-H", "radicals_formed": "C=COC(C=CCC(C)=O)c1c[c]c(F)cc1 + hydrogen atom ([H])", "enthalpy_of_homolysis_kj_per_mol": 480.4}